## Proton affinities (computed, gas phase, 298.15 K, ±0.5 kcal/mol)

### COC1=NCCO1

ion formed      atom  proton affinity (kcal/mol)
COC1=NCC[OH+]1  O     181.0
C[OH+]C1=NCCO1  O     175.4

### O=C(S)CO

ion formed     atom  proton affinity (kcal/mol)
OCC(=[OH+])S   O     193.9
O=C([SH2+])CO  S     178.8

### Clc1coc(C2CC2)n1

ion formed            atom  proton affinity (kcal/mol)
Clc1coc(C2CC2)[nH+]1  N     214.5

### NC(=O)CNc1cccc(C(=O)O)c1

ion formed                     atom  proton affinity (kcal/mol)
NC(=O)C[NH2+]c1cccc(C(=O)O)c1  N     218.3
NC(=[OH+])CNc1cccc(C(=O)O)c1   O     214.3
NC(=O)CNc1cccc(C(O)=[OH+])c1   O     207.2

### O=C1OC(CO)CC1CO

ion formed             atom  proton affinity (kcal/mol)
OCC1CC(CO)C(=[OH+])O1  O     211.8
O=C1OC(C[OH2+])CC1CO   O     201.3
O=C1[OH+]C(CO)CC1CO    O     190.3

### O=C(O)CC(=O)NCF

ion formed           atom  proton affinity (kcal/mol)
O=C(O)CC(=[OH+])NCF  O     207.3

### CC(=O)CCC(O)[Si](C)(C)C

ion formed                   atom  proton affinity (kcal/mol)
CC(=[OH+])CCC(O)[Si](C)(C)C  O     219.7

### NCNC(=O)OCS

ion formed        atom  proton affinity (kcal/mol)
[NH3+]CNC(=O)OCS  N     218.7
NCNC(=[OH+])OCS   O     214.7
NCNC(=O)OC[SH2+]  S     189.9

### CCOc1nc2ccc(CO)cc2o1

ion formed                atom  proton affinity (kcal/mol)
CCOc1[nH+]c2ccc(CO)cc2o1  N     223.8
CC[OH+]c1nc2ccc(CO)cc2o1  O     176.6

### C=C(C)C=CC#N

ion formed        atom  proton affinity (kcal/mol)
C=C(C)C=CC#[NH+]  N     196.0

### C=CC(OC=Cc1ccc(OC)cc1)C1CO1

ion formed                       atom  proton affinity (kcal/mol)
C=CC([OH+]C=Cc1ccc(OC)cc1)C1CO1  O     202.4
C=CC(OC=Cc1ccc(OC)cc1)C1C[OH+]1  O     200.0
C=CC(OC=Cc1ccc([OH+]C)cc1)C1CO1  O     193.0